Calculated heats of reaction (isolated molecules, 298.15 K, machine-learned potential, ±0.9 kcal/mol)

reaction,type,heat of reaction (kcal/mol),ΔG (kcal/mol)
COc1ccc(C2CC(=O)NC2=O)cc1 + ClCl (chlorine) = O=C1CC(c2ccc(OCCl)cc2)C(=O)N1 + Cl (hydrogen chloride),chlorination of a saturated carbon,-30.0,-29.1
COc1ccc(C2CC(=O)NC2=O)cc1 + ClCl (chlorine) = COc1ccc(C2CC(=O)NC2=O)cc1Cl + Cl (hydrogen chloride),chlorination of the aromatic ring,-27.4,-26.7
COc1ccc(C2CC(=O)NC2=O)cc1 + O[N+](=O)[O-] (nitric acid) = COc1ccc(C2CC(=O)NC2=O)c([N+](=O)[O-])c1 + O (water),nitration of the aromatic ring with nitric acid,-29.1,-26.7
COc1ccc(C2CC(=O)NC2=O)cc1 + ClCl (chlorine) = COc1ccc(C2CC(=O)NC2=O)c(Cl)c1 + Cl (hydrogen chloride),chlorination of the aromatic ring,-30.1,-28.9